## Torsional profiles, calculated (isolated molecules, the rest relaxed at each angle, atoms numbered as in the SMILES, hydrogens last, machine-learned potential, ±0.4 kJ/mol)

### CS(=O)(=O)C(=O)[C@@H]1CO1

C1-S2-C5-O6 angle (degrees): relative energy (kJ/mol)
0: 0.0
15: 1.0
30: 3.6
45: 7.2
60: 11.1
75: 14.2
90: 15.8
105: 16.8
120: 18.7
135: 22.0
150: 26.6
165: 28.6
180: 29.6
195: 28.9
210: 26.4
225: 23.1
240: 21.0
255: 19.8
270: 18.5
285: 16.1
300: 12.5
315: 8.1
330: 4.0
345: 1.0

### Cc1ccc([C@@H](C)F)cc1

C4-C5-C6-C7 angle (degrees): relative energy (kJ/mol)
0: 4.4
15: 4.3
30: 4.1
45: 3.2
60: 1.5
75: 0.4
90: 0.0
105: 0.1
120: 0.9
135: 2.5
150: 4.0
165: 4.5
180: 4.4
195: 4.3
210: 4.1
225: 3.1
240: 1.5
255: 0.5
270: 0.0
285: 0.0
300: 0.9
315: 2.7
330: 4.1
345: 4.5

### C=C(CCl)[C@@H]1CO1

C1-C2-C3-Cl4 angle (degrees): relative energy (kJ/mol)
0: 2.7
15: 4.0
30: 7.5
45: 11.9
60: 14.6
75: 14.5
90: 13.1
105: 9.8
120: 8.8
135: 10.1
150: 13.5
165: 17.9
180: 19.3
195: 15.0
210: 8.2
225: 2.8
240: 0.0
255: 0.4
270: 3.6
285: 8.2
300: 11.2
315: 10.3
330: 6.8
345: 3.8

### COCN1C(=O)CC(=O)NC1=O

C1-O2-C3-N4 angle (degrees): relative energy (kJ/mol)
0: 21.5
15: 19.8
30: 14.7
45: 7.9
60: 2.1
75: 0.0
90: 2.0
105: 4.6
120: 5.5
135: 5.8
150: 5.4
165: 4.2
180: 3.5
195: 4.2
210: 5.4
225: 5.8
240: 5.5
255: 4.6
270: 2.0
285: 0.0
300: 2.1
315: 7.9
330: 14.7
345: 19.8

### C=C(C)CN=C=N

C2-C4-N5-C6 angle (degrees): relative energy (kJ/mol)
0: 1.4
15: 0.9
30: 0.9
45: 1.0
60: 0.9
75: 0.7
90: 0.3
105: 0.0
120: 0.0
135: 0.4
150: 1.1
165: 1.8
180: 2.2
195: 1.8
210: 1.1
225: 0.4
240: 0.0
255: 0.0
270: 0.3
285: 0.7
300: 0.9
315: 1.0
330: 0.9
345: 0.9